## Reaction enthalpies from bond strengths (computed, isolated molecules, 298.15 K, bond dissociation enthalpies in kJ/mol, ±2 kJ/mol)

CCc1ccc(C(C)C)nc1 + hydrogen, [H][H] -> ethane, CC + 2-isopropylpyridine, CC(C)c1ccccn1; broken C-C in CCc1ccc(C(C)C)nc1 431, H-H in hydrogen, [H][H] 435; formed C-H in ethane, CC 423, C-H in 2-isopropylpyridine, CC(C)c1ccccn1 475; ΔH 866 - 898 = -32 kJ/mol

C#Cc1csc(C)n1 + chloromethane, CCl -> methane, C + C#Cc1nc(C)sc1Cl; broken H-C in C#Cc1csc(C)n1 498, C-Cl in chloromethane, CCl 350; formed H-C in methane, C 438, C-Cl in C#Cc1nc(C)sc1Cl 411; ΔH 848 - 849 = -1 kJ/mol